# Enthalpies of homolysis, calculated (isolated molecules, 298.15 K, machine-learned potential, ±2 kJ/mol)

## C#Cc1cncc(O)c1

{"bond": "C-C", "radicals_formed": "[C]#C + Oc1c[c]cnc1", "enthalpy_of_homolysis_kj_per_mol": 582.9}
{"bond": "C-H", "radicals_formed": "[C]#Cc1cncc(O)c1 + [H]", "enthalpy_of_homolysis_kj_per_mol": 551.0}
{"bond": "C-H", "radicals_formed": "C#Cc1[c]c(O)cnc1 + [H]", "enthalpy_of_homolysis_kj_per_mol": 478.5}
{"bond": "C-O", "radicals_formed": "C#Cc1c[c]cnc1 + [OH]", "enthalpy_of_homolysis_kj_per_mol": 465.1}
{"bond": "C-H", "radicals_formed": "C#Cc1[c]ncc(O)c1 + [H]", "enthalpy_of_homolysis_kj_per_mol": 457.6}
{"bond": "C-H", "radicals_formed": "C#Cc1cn[c]c(O)c1 + [H]", "enthalpy_of_homolysis_kj_per_mol": 445.6}
{"bond": "O-H", "radicals_formed": "C#Cc1cncc([O])c1 + [H]", "enthalpy_of_homolysis_kj_per_mol": 372.9}

## CC(=O)NC(=O)CCc1ccccc1

{"bond": "N-H", "radicals_formed": "CC(=O)[N]C(=O)CCc1ccccc1 + [H]", "enthalpy_of_homolysis_kj_per_mol": 475.3}
{"bond": "C-H", "radicals_formed": "CC(=O)NC(=O)CCc1cc[c]cc1 + [H]", "enthalpy_of_homolysis_kj_per_mol": 473.1}
{"bond": "C-H", "radicals_formed": "CC(=O)NC(=O)CCc1c[c]ccc1 + [H]", "enthalpy_of_homolysis_kj_per_mol": 471.4}
{"bond": "C-H", "radicals_formed": "CC(=O)NC(=O)CCc1[c]cccc1 + [H]", "enthalpy_of_homolysis_kj_per_mol": 470.1}
{"bond": "C-C", "radicals_formed": "[CH2]CC(=O)NC(C)=O + [c]1ccccc1", "enthalpy_of_homolysis_kj_per_mol": 432.8}
{"bond": "C-N", "radicals_formed": "CC([NH])=O + O=[C]CCc1ccccc1", "enthalpy_of_homolysis_kj_per_mol": 420.8}
{"bond": "C-N", "radicals_formed": "C[C]=O + [NH]C(=O)CCc1ccccc1", "enthalpy_of_homolysis_kj_per_mol": 420.0}
{"bond": "C-H", "radicals_formed": "[CH2]C(=O)NC(=O)CCc1ccccc1 + [H]", "enthalpy_of_homolysis_kj_per_mol": 409.3}
{"bond": "C-H", "radicals_formed": "CC(=O)NC(=O)[CH]Cc1ccccc1 + [H]", "enthalpy_of_homolysis_kj_per_mol": 392.9}
{"bond": "C-C", "radicals_formed": "[CH3] + O=[C]NC(=O)CCc1ccccc1", "enthalpy_of_homolysis_kj_per_mol": 371.9}
{"bond": "C-C", "radicals_formed": "CC(=O)N[C]=O + [CH2]Cc1ccccc1", "enthalpy_of_homolysis_kj_per_mol": 370.9}
{"bond": "C-H", "radicals_formed": "CC(=O)NC(=O)C[CH]c1ccccc1 + [H]", "enthalpy_of_homolysis_kj_per_mol": 369.3}
{"bond": "C-C", "radicals_formed": "[CH2]C(=O)NC(C)=O + [CH2]c1ccccc1", "enthalpy_of_homolysis_kj_per_mol": 312.1}